**Calculated electron affinities of radicals (isolated molecules, 298.15 K, ±2 kJ/mol)**

| radical | anion | electron affinity (kJ/mol) |
| --- | --- | --- |
| CC(=O)c1cccc(C(C)C)c1[O] | CC(=O)c1cccc(C(C)C)c1[O-] | 276 |
| [CH2]C(=O)c1cccc(C(N)=O)c1[N+](=O)[O-] | [CH2-]C(=O)c1cccc(C(N)=O)c1[N+](=O)[O-] | 258 |
| CC(=O)c1cccc(C([NH])=O)c1[N+](=O)[O-] | CC(=O)c1cccc(C([NH-])=O)c1[N+](=O)[O-] | 351 |
| [CH2]C(=O)c1cccc(C)c1C | [CH2-]C(=O)c1cccc(C)c1C | 199 |
| CC(=O)c1cccc(C)c1[S] | CC(=O)c1cccc(C)c1[S-] | 257 |
| [CH2]C(=O)c1cccc(C2CC2)c1N | [CH2-]C(=O)c1cccc(C2CC2)c1N | 208 |
| CC(=O)c1cccc(C2CC2)c1[NH] | CC(=O)c1cccc(C2CC2)c1[NH-] | 212 |
| [CH2]C(=O)c1cccc(C=O)c1Cl | [CH2-]C(=O)c1cccc(C=O)c1Cl | 231 |
| [CH2]C(=O)c1cccc(Cl)c1C(C)C | [CH2-]C(=O)c1cccc(Cl)c1C(C)C | 228 |
| CC(C)(C)c1c(C[O])cccc1C(N)=O | CC(C)(C)c1c(C[O-])cccc1C(N)=O | 237 |
| CC(C)(C)c1c(CO)cccc1C([NH])=O | CC(C)(C)c1c(CO)cccc1C([NH-])=O | 311 |
| CC(C)(C)c1cccc(CN)c1[S] | CC(C)(C)c1cccc(CN)c1[S-] | 259 |
| CC(C)c1c([O])cccc1O | CC(C)c1c([O-])cccc1O | 226 |